Relaxed molecules, calculated positions (Å). Atoms in the order of the SMILES, hydrogens last

atom x y z
C1 0.68 0.19 3.56
C2 -0.21 0.87 2.82
C3 -0.44 2.34 2.98
C4 -1.04 0.19 1.76
N5 -1.07 -1.26 1.93
C6 -0.45 0.56 0.39
O7 -0.70 1.63 -0.14
N8 0.38 -0.37 -0.13
C9 1.09 -0.19 -1.37
C10 0.54 -1.03 -2.52
C11 1.41 -0.83 -3.75
C12 -0.91 -0.67 -2.81
H13 1.26 0.70 4.31
H14 0.84 -0.87 3.42
H15 -0.31 2.84 2.02
H16 -1.46 2.53 3.30
H17 0.25 2.77 3.70
H18 -2.03 0.65 1.77
H19 -1.80 -1.66 1.37
H20 -1.28 -1.48 2.90
H21 0.49 -1.21 0.42
H22 2.14 -0.43 -1.21
H23 1.02 0.87 -1.62
H24 0.59 -2.08 -2.22
H25 1.38 0.21 -4.08
H26 1.06 -1.45 -4.58
H27 2.45 -1.09 -3.55
H28 -1.55 -0.82 -1.94
H29 -1.00 0.37 -3.11
H30 -1.30 -1.29 -3.62

SMILES: C=C(C)[C@H](N)C(=O)NCC(C)C


atom x y z
N1 -3.61 0.18 -1.66
C2 -2.72 0.86 -1.37
C3 -1.56 1.70 -0.98
N4 -1.85 2.60 0.12
C5 -1.22 2.53 -2.22
O6 -1.34 3.73 -2.26
C7 -0.36 0.80 -0.67
C8 -0.59 -0.09 0.55
C9 0.59 -0.99 0.80
C10 0.62 -2.28 0.28
C11 1.73 -3.10 0.47
C12 2.82 -2.63 1.18
C13 2.80 -1.34 1.71
C14 1.69 -0.53 1.51
H15 -2.23 3.47 -0.24
H16 -2.50 2.20 0.77
H17 -0.86 1.95 -3.08
H18 0.50 1.45 -0.50
H19 -0.15 0.17 -1.54
H20 -0.76 0.54 1.42
H21 -1.49 -0.69 0.40
H22 -0.24 -2.65 -0.28
H23 1.73 -4.10 0.06
H24 3.68 -3.27 1.33
H25 3.65 -0.97 2.27
H26 1.68 0.47 1.93

SMILES: N#C[C@](N)(C=O)CCc1ccccc1


atom x y z
C1 -2.54 -3.62 1.14
O2 -1.73 -2.76 0.37
C3 -0.37 -2.87 0.73
C4 0.44 -1.90 -0.10
C5 0.09 -0.44 0.15
C6 0.95 0.50 -0.67
C7 0.68 2.00 -0.50
C8 0.92 2.43 0.94
C9 1.65 2.75 -1.41
C10 -0.75 2.35 -0.91
H11 -3.56 -3.49 0.80
H12 -2.24 -4.67 1.00
H13 -2.47 -3.38 2.20
H14 -0.25 -2.64 1.80
H15 -0.03 -3.90 0.58
H16 1.50 -2.07 0.11
H17 0.29 -2.14 -1.16
H18 0.21 -0.24 1.22
H19 -0.97 -0.30 -0.07
H20 0.83 0.25 -1.73
H21 2.00 0.31 -0.43
H22 0.82 3.52 1.04
H23 0.20 1.98 1.62
H24 1.92 2.16 1.27
H25 1.51 3.83 -1.32
H26 1.51 2.48 -2.45
H27 2.69 2.53 -1.14
H28 -0.95 2.01 -1.93
H29 -1.48 1.89 -0.25
H30 -0.90 3.43 -0.88

SMILES: COCCCCC(C)(C)C


atom x y z
C1 1.25 1.59 0.67
C2 0.56 0.62 0.05
C3 0.57 -0.75 0.52
C4 -0.12 -1.86 0.13
C5 0.31 -2.93 0.96
C6 1.24 -2.40 1.80
O7 1.41 -1.08 1.55
C8 -0.28 0.86 -1.15
C9 -0.92 2.19 -1.40
C10 -1.77 1.03 -0.99
H11 1.84 1.38 1.55
H12 1.24 2.60 0.30
H13 -0.86 -1.89 -0.65
H14 -0.01 -3.96 0.94
H15 1.84 -2.81 2.59
H16 0.03 0.31 -2.03
H17 -0.77 2.97 -0.67
H18 -0.98 2.53 -2.43
H19 -2.16 1.02 0.01
H20 -2.42 0.57 -1.73

SMILES: C=C(c1ccco1)C1CC1


atom x y z
O1 -1.10 5.22 -2.71
C2 -1.37 4.76 -1.63
C3 -0.97 3.41 -1.18
C4 -0.23 2.57 -2.01
C5 0.13 1.31 -1.58
C6 -0.24 0.86 -0.30
C7 0.14 -0.49 0.16
C8 -0.75 -1.27 0.90
C9 -0.39 -2.54 1.34
C10 0.87 -3.04 1.03
C11 1.26 -4.40 1.54
F12 1.65 -4.35 2.82
F13 0.24 -5.26 1.48
F14 2.27 -4.93 0.85
C15 1.77 -2.28 0.29
C16 1.40 -1.02 -0.14
C17 -0.98 1.70 0.53
C18 -1.34 2.97 0.09
H19 -1.94 5.34 -0.89
H20 0.04 2.92 -3.00
H21 0.68 0.65 -2.23
H22 -1.74 -0.89 1.12
H23 -1.09 -3.14 1.90
H24 2.75 -2.68 0.06
H25 2.11 -0.42 -0.70
H26 -1.26 1.38 1.52
H27 -1.91 3.63 0.74

SMILES: O=Cc1ccc(-c2ccc(C(F)(F)F)cc2)cc1


atom x y z
O1 1.85 -1.11 3.49
C2 1.61 -0.96 2.32
N3 1.85 0.05 1.43
C4 1.26 -0.60 0.26
C5 0.11 0.12 -0.39
C6 -0.68 1.02 0.32
C7 -1.75 1.65 -0.30
C8 -2.04 1.38 -1.64
C9 -1.25 0.48 -2.35
C10 -0.18 -0.14 -1.73
C11 0.95 -1.80 1.22
Br12 -0.88 -2.28 1.52
H13 2.39 0.89 1.52
H14 2.00 -0.88 -0.49
H15 -0.46 1.22 1.36
H16 -2.36 2.34 0.25
H17 -2.87 1.87 -2.12
H18 -1.47 0.28 -3.39
H19 0.44 -0.83 -2.28
H20 1.49 -2.71 0.98

SMILES: O=C1N[C@H](c2ccccc2)[C@@H]1Br


atom x y z
C1 -2.79 0.72 1.59
C2 -1.31 0.76 1.23
C3 -0.95 2.03 0.46
C4 -0.97 -0.47 0.42
O5 0.46 -0.49 0.22
C6 0.97 -1.45 -0.54
S7 0.15 -2.65 -1.28
C8 2.46 -1.28 -0.66
C9 2.82 -0.79 -2.05
F10 2.28 0.44 -2.26
F11 4.16 -0.66 -2.15
H12 -3.40 0.72 0.69
H13 -3.03 -0.16 2.17
H14 -3.06 1.60 2.17
H15 -0.72 0.73 2.15
H16 -1.55 2.09 -0.45
H17 -1.16 2.91 1.06
H18 0.10 2.04 0.18
H19 -1.26 -1.40 0.92
H20 -1.45 -0.45 -0.56
H21 2.82 -0.54 0.06
H22 2.95 -2.23 -0.51
H23 2.47 -1.46 -2.84

SMILES: CC(C)COC(=S)CC(F)F